## Calculated reaction energies (gas phase, 298.15 K, ±3 kJ/mol)

reaction	ΔH (kJ/mol)	Gibbs energy of reaction (kJ/mol)
CN(C)c1cccc(C(=O)CF)c1 + ClCl -> CN(CCl)c1cccc(C(=O)CF)c1 + Cl	-137	-134
CN(C)c1cccc(C(=O)CF)c1 + O[N+](=O)[O-] -> CN(C)c1cccc(C(=O)CF)c1[N+](=O)[O-] + O	-88	-77
CN(C)c1cccc(C(=O)CF)c1 + C#N -> CN(C)c1cccc(C(O)(C#N)CF)c1	-48	1
CN(C)c1cccc(C(=O)CF)c1 + C -> Cc1cccc(N(C)C)c1 + O=CCF	43	29
O=C(O)C(S)C(=O)O + C -> CC(S)C(=O)O + O=CO	14	7
O=C(O)C(S)C(=O)O -> O=C(O)CS + O=C=O	-44	-90
O=C(O)C(S)C(=O)O + CN -> CNC(=O)C(S)C(=O)O + O	-45	-39
O=C(O)C(S)C(=O)O + C -> CC(=O)O + O=C(O)CS	-6	-18
COc1ccc(OC(C)=O)nc1 + ClCl -> CC(=O)Oc1ccc(OCCl)cn1 + Cl	-124	-120
COc1ccc(OC(C)=O)nc1 + O[N+](=O)[O-] -> COc1ccc(OC(C)=O)nc1[N+](=O)[O-] + O	-99	-95
COc1ccc(OC(C)=O)nc1 + ClCl -> COc1ccc(OC(=O)CCl)nc1 + Cl	-96	-91
COc1ccc(OC(C)=O)nc1 + O[N+](=O)[O-] -> COc1cnc(OC(C)=O)cc1[N+](=O)[O-] + O	-93	-87